Electron affinities of radicals, computed (gas phase, 298.15 K, from a machine-learned potential, ±0.02 eV)

radical	anion	electron affinity (eV)
[C]#CC1CCCC1F	[C-]#CC1CCCC1F	3.166
CC[C](O)C(=O)OC	CC[C-](O)C(=O)OC	1.101
CCC([O])C(=O)OC	CCC([O-])C(=O)OC	2.436